## Geometry, computed (gas phase, Å, at the energy minimum)

### OB(O)COCOCC1CCC1, C7H15BO4

27
OB(O)COCOCC1CCC1
O 1.23 1.31 1.74
B 1.85 2.26 1.01
O 1.94 3.53 1.49
C 2.51 2.00 -0.41
O 2.96 0.65 -0.63
C 2.04 -0.18 -1.23
O 1.03 -0.52 -0.29
C -0.02 -1.29 -0.86
C -1.10 -1.44 0.17
C -1.90 -0.18 0.57
C -3.17 -1.06 0.63
C -2.43 -2.09 -0.26
H 1.16 0.48 1.24
H 1.49 3.62 2.33
H 1.82 2.29 -1.21
H 3.40 2.63 -0.53
H 1.56 0.30 -2.09
H 2.57 -1.08 -1.54
H -0.42 -0.77 -1.74
H 0.36 -2.27 -1.18
H -0.70 -1.93 1.06
H -1.60 0.36 1.47
H -1.95 0.52 -0.26
H -3.33 -1.45 1.63
H -4.10 -0.64 0.25
H -2.57 -3.15 -0.05
H -2.63 -1.91 -1.32

Rotational constants (GHz): 1.474, 0.483, 0.386

### NC(=O)[C@H]1NCCO1, C4H8N2O2

16
NC(=O)[C@H]1NCCO1
N -0.05 -2.10 1.39
C -0.76 -1.39 0.49
O -1.97 -1.33 0.46
C 0.11 -0.67 -0.55
N -0.66 0.33 -1.26
C 0.03 1.60 -1.05
C 0.81 1.36 0.23
O 1.21 -0.00 0.09
H 0.93 -1.89 1.50
H -0.55 -2.51 2.16
H 0.56 -1.41 -1.21
H -1.59 0.34 -0.86
H -0.68 2.42 -0.98
H 0.71 1.80 -1.88
H 0.18 1.49 1.11
H 1.72 1.95 0.33

Rotational constants (GHz): 3.918, 1.741, 1.391

### CC(=O)C=C=CCc1ccccc1, C12H12O

25
CC(=O)C=C=CCc1ccccc1
C -1.39 -2.39 -1.04
C -1.87 -2.16 0.36
O -3.03 -2.34 0.68
C -0.89 -1.70 1.38
C 0.38 -1.53 1.12
C 1.65 -1.36 0.83
C 2.22 -0.07 0.30
C 1.18 0.97 0.01
C 0.64 1.09 -1.27
C -0.37 2.01 -1.53
C -0.86 2.82 -0.51
C -0.32 2.70 0.77
C 0.69 1.78 1.02
H -0.54 -3.07 -1.05
H -1.05 -1.44 -1.46
H -2.20 -2.79 -1.64
H -1.30 -1.49 2.36
H 2.33 -2.18 1.00
H 2.95 0.31 1.02
H 2.79 -0.30 -0.61
H 1.01 0.47 -2.07
H -0.78 2.10 -2.53
H -1.64 3.54 -0.70
H -0.69 3.33 1.57
H 1.10 1.69 2.02

Rotational constants (GHz): 1.098, 0.571, 0.478